Distorted molecules, computed positions (pm) and forces (nN, ±0.014). Atoms in the order of the SMILES, hydrogens last

C=CC[C@H]1C=C([S@](C)=O)C1:

Energy above the relaxed shape: 851 zJ

atom	x (pm)	y (pm)	z (pm)	Fx (nN)	Fy (nN)	Fz (nN)
C1	-13.6	-269.9	-206.5	-11.063	-3.032	-11.876
C2	57.9	-245.0	-109.6	5.580	-9.781	11.084
C3	123.6	-133.0	-52.3	0.262	5.250	-9.321
C4	56.5	-93.2	67.1	15.445	-0.947	5.808
C5	117.6	69.5	117.7	1.823	-7.198	-0.708
C6	-9.4	90.6	127.5	-4.254	4.722	-1.201
S7	-77.8	259.7	179.0	4.611	2.699	-2.783
C8	-132.9	311.4	8.6	-9.948	-6.232	8.536
O9	50.3	346.9	197.4	-3.399	-2.947	0.458
C10	-64.8	-35.5	66.3	-14.772	4.430	4.933
H11	-73.2	-369.2	-237.8	3.091	3.277	1.962
H12	-52.1	-189.5	-271.6	0.934	-0.108	0.107
H13	71.2	-359.4	-40.9	0.076	5.431	-2.411
H14	231.2	-145.5	-65.7	0.023	0.174	1.917
H15	102.9	-44.0	-139.4	0.770	-2.858	3.360
H16	87.5	-164.6	147.9	-1.369	1.020	-0.582
H17	216.2	97.0	143.8	0.708	1.307	0.393
H18	-72.6	304.7	-64.9	7.889	-0.160	-7.226
H19	-212.3	227.4	-12.0	1.815	1.944	0.304
H20	-194.4	395.4	14.0	-0.582	2.738	0.422
H21	-118.9	-27.6	-28.6	0.218	0.098	0.292
H22	-141.8	-73.2	150.8	2.142	0.167	-3.471

F/N=C/C=C/c1cccs1:

Energy above the relaxed shape: 167 zJ

atom	x (pm)	y (pm)	z (pm)	Fx (nN)	Fy (nN)	Fz (nN)
F1	400.7	-321.4	-52.2	0.030	0.009	0.012
N2	264.9	-293.3	-76.0	0.048	-0.089	-0.032
C3	238.4	-178.6	-25.6	-0.385	-0.361	-0.294
C4	104.0	-127.1	-37.0	-4.367	-3.615	-3.015
C5	71.0	-7.3	14.6	-0.504	-0.336	-0.301
C6	-59.6	54.4	10.3	-0.009	0.066	0.023
C7	-93.3	176.2	64.5	0.016	-0.014	0.020
C8	-229.5	210.1	45.0	0.020	0.024	0.018
C9	-297.1	113.5	-24.0	-0.033	-0.022	-0.024
S10	-196.4	-18.5	-65.4	0.037	-0.034	-0.003
H11	315.7	-121.4	24.8	-0.048	0.064	0.016
H12	9.9	-207.8	-103.6	5.135	4.351	3.605
H13	147.4	50.8	65.1	0.063	-0.069	-0.016
H14	-21.9	238.1	116.7	-0.008	0.000	-0.011
H15	-275.2	301.1	80.2	-0.006	0.022	0.002
H16	-400.9	112.8	-52.8	0.010	0.002	0.004

CC[C@H](CF)N=O:

Energy above the relaxed shape: 34 zJ

atom	x (pm)	y (pm)	z (pm)	Fx (nN)	Fy (nN)	Fz (nN)
C1	-182.1	55.7	-48.6	-0.180	2.193	-1.602
C2	-55.8	64.8	33.9	-0.288	-3.180	2.571
C3	44.8	-49.0	4.2	-2.228	0.093	-3.545
C4	162.9	-44.0	89.8	2.833	-0.482	0.864
F5	250.2	-152.5	60.3	-1.010	1.401	0.112
N6	88.5	-18.5	-139.8	0.910	1.179	1.511
O7	60.2	-99.5	-222.2	-0.601	-1.096	-0.308
H8	-233.8	-38.1	-40.7	-0.215	-0.723	0.356
H9	-158.5	71.3	-156.7	-0.360	-0.196	1.253
H10	-251.1	137.7	-19.0	0.573	-0.958	-0.326
H11	-79.7	51.8	143.4	0.196	0.731	-1.535
H12	-6.6	157.4	18.6	0.673	1.547	-0.044
H13	-4.2	-147.5	2.6	0.288	0.362	0.314
H14	220.7	50.2	79.6	-0.518	-0.937	-0.177
H15	134.0	-56.7	193.1	-0.074	0.063	0.557